Calculated reaction enthalpies from bond strengths (isolated molecules, 298.15 K, bond dissociation enthalpies in kJ/mol, from a machine-learned potential, ±2 kJ/mol)

CN(C)C=CCCN + OO (hydrogen peroxide) -> CN(C)C=CO + NCCO (ethanolamine): ΔH -222.4 kJ/mol
  broken: C-C in CN(C)C=CCCN 427.2, O-O in OO (hydrogen peroxide) 209.5
  formed: C-O in CN(C)C=CO 454.3, C-O in NCCO (ethanolamine) 404.8